# Geometry and vibrations (computed, isolated molecules, Å, at the energy minimum)

## C(#Cn1ncnn1)c1ccc2ccccc2c1, C13H8N4

25
C13H8N4
C 0.7784 0.1552 -0.3891
N -1.6341 4.6666 1.3531
H 3.0772 -4.3287 -2.0247
C -0.4507 0.1128 0.2325
C 2.6040 -3.4167 -1.6898
C -3.5252 4.7895 2.3195
C -1.1048 -1.1330 0.4319
C 1.3792 -3.4639 -1.0753
C -1.0754 1.3138 0.6835
H 3.1617 -0.0624 -1.6215
H 4.2202 -2.1547 -2.3748
N -3.3920 3.4949 2.1042
N -2.2012 3.4601 1.5005
H 0.8777 -4.4100 -0.9207
H -2.0677 -1.1472 0.9214
H 1.2748 1.1045 -0.5389
N -2.4712 5.5144 1.8715
H -1.0126 -3.2406 0.1608
C -1.6147 2.3184 1.0710
C 3.2550 -2.1786 -1.8895
C 0.7493 -2.2762 -0.6318
H -4.3833 5.2199 2.8005
C -0.5155 -2.2918 0.0087
C 1.4028 -1.0331 -0.8323
C 2.6679 -1.0132 -1.4709

Frequencies (harmonic, cm-1): 16, 37, 40, 108, 137, 178, 201, 246, 338, 342, 394, 428, 479, 492, 518, 537, 543, 571, 635, 650, 682, 710, 758, 767, 778, 781, 831, 874, 895, 913, 914, 973, 976, 985, 995, 1000, 1028, 1038, 1135, 1145, 1156, 1161, 1174, 1190, 1226, 1266, 1275, 1290, 1312, 1374, 1393, 1418, 1454, 1469, 1487, 1516, 1546, 1616, 1644, 1677, 2334, 3178, 3181, 3183, 3189, 3196, 3207, 3208, 3298
Zero-point energy: 483 kJ/mol
Entropy at 298.15 K (vibrations below 60 cm^-1 counted as 60): 473.6 J/(mol K)
Rotational constants (GHz): 2.003, 0.166, 0.153

## C[S@@](=O)c1cccc(S)c1, C7H8OS2

18
C7H8OS2
C -1.3171 1.4439 -0.1036
S 0.5309 -1.9551 1.0259
H -1.5930 2.2339 -2.0820
C -0.1168 -0.6260 0.0120
H -0.4240 0.3745 -3.1954
H -0.8820 0.3631 1.7334
H 2.5970 -1.4277 -0.0594
C -0.7843 0.4028 0.6561
O 0.0643 -1.7117 2.4100
H -2.0912 2.3714 1.8842
S -2.1799 2.7976 0.6209
H 0.5141 -1.4950 -1.8556
C 0.0173 -0.6646 -1.3713
C 2.2450 -1.4085 0.9703
C -1.1753 1.4296 -1.4919
H 2.8153 -2.1044 1.5806
C -0.5139 0.3797 -2.1185
H 2.2936 -0.4036 1.3841

Frequencies (harmonic, cm-1): 44, 115, 133, 139, 185, 227, 258, 294, 329, 364, 404, 442, 487, 556, 669, 690, 698, 790, 795, 909, 916, 938, 952, 974, 991, 1011, 1090, 1104, 1126, 1151, 1187, 1293, 1329, 1336, 1448, 1452, 1469, 1498, 1617, 1626, 2718, 3043, 3154, 3158, 3178, 3185, 3187, 3205
Zero-point energy: 346 kJ/mol
Entropy at 298.15 K (vibrations below 60 cm^-1 counted as 60): 421.6 J/(mol K)
Rotational constants (GHz): 1.787, 0.611, 0.491

## C=C(C)[C@@H](O)CC(=O)C[S@@](C)=O, C8H14O3S

26
C8H14O3S
C 0.6107 0.4880 -1.0639
S 2.7105 -0.7671 0.2535
C -2.4828 0.0279 -1.0256
H -2.4380 -1.9149 1.5003
H -3.3487 -0.4413 -1.4724
C 1.2082 -0.8703 -0.7714
H 3.8202 -0.1289 -1.7529
C -3.0249 -1.0764 1.1302
H 1.5063 -1.3470 -1.7042
H -1.4466 1.2072 1.6560
O -0.3614 -0.5379 1.7102
H -0.5861 2.0940 -0.4024
H -1.8966 0.6740 -1.6627
C -2.1872 -0.1894 0.2580
H -3.3755 -0.5273 2.0059
C -0.0732 1.2461 0.0484
H 0.5307 -0.2304 1.9310
O 0.7647 0.9820 -2.1625
C -1.0245 0.4703 0.9594
H 3.1074 1.2843 -0.9196
H 4.5892 0.5196 -0.2774
O 2.3777 0.0035 1.4881
H 0.5297 -1.5001 -0.2002
H -3.8875 -1.4531 0.5854
H 0.7313 1.6386 0.6793
C 3.6465 0.3487 -0.7905

Frequencies (harmonic, cm-1): 30, 62, 81, 103, 122, 157, 182, 185, 220, 276, 281, 320, 336, 350, 381, 411, 453, 478, 548, 584, 629, 650, 697, 702, 741, 780, 854, 901, 920, 932, 958, 966, 1000, 1021, 1026, 1071, 1079, 1123, 1150, 1221, 1228, 1270, 1288, 1302, 1335, 1346, 1389, 1414, 1435, 1447, 1451, 1460, 1471, 1481, 1484, 1507, 1704, 1744, 2969, 3030, 3038, 3050, 3076, 3108, 3115, 3136, 3151, 3153, 3157, 3164, 3238, 3661
Zero-point energy: 561 kJ/mol
Entropy at 298.15 K (vibrations below 60 cm^-1 counted as 60): 485.1 J/(mol K)
Rotational constants (GHz): 1.429, 0.550, 0.456

## C=C(C)[C@@H](O)CC(=O)C[S@](C)=O, C8H14O3S

26
C8H14O3S
H -2.9061 1.1908 1.3742
S -0.1198 -2.7457 -1.2648
O -0.0260 0.7156 -1.1113
C 0.5470 0.1657 1.1532
H -1.3793 -0.0832 0.2169
H 2.2285 -3.0421 -1.5469
H 0.7278 3.0939 0.8657
O 2.3837 -1.2245 0.5261
H 1.3463 -2.7277 -3.0727
H -2.6856 3.0177 1.5495
H -0.0228 3.2398 -0.7110
H 1.3351 0.9124 1.2256
C -1.0975 1.9792 0.6290
C 0.3040 -2.3323 0.4623
O -1.0544 -1.7093 -1.7880
H -0.7223 4.0857 0.6834
C 1.4668 -2.4362 -2.0324
C 1.1885 -1.1159 0.6910
H -0.4352 -0.0134 -1.6059
C -0.5572 0.6372 0.2025
H 0.1207 0.0041 2.1476
H 1.7113 -1.3799 -1.9515
H 0.8348 -3.2117 0.8281
C -0.2331 3.1715 0.3550
H -0.6638 -2.2589 0.9573
C -2.2914 2.0673 1.2171

Frequencies (harmonic, cm-1): 35, 39, 65, 90, 128, 162, 173, 188, 198, 237, 284, 295, 330, 344, 376, 402, 467, 506, 535, 562, 613, 662, 680, 716, 739, 824, 849, 891, 905, 917, 964, 978, 996, 1034, 1053, 1069, 1078, 1100, 1142, 1188, 1238, 1276, 1290, 1320, 1335, 1348, 1379, 1413, 1442, 1445, 1450, 1458, 1470, 1476, 1487, 1505, 1705, 1756, 3036, 3040, 3041, 3052, 3063, 3108, 3127, 3130, 3136, 3139, 3164, 3165, 3227, 3603
Zero-point energy: 560 kJ/mol
Entropy at 298.15 K (vibrations below 60 cm^-1 counted as 60): 491.2 J/(mol K)
Rotational constants (GHz): 1.387, 0.503, 0.449